Conformers, computed (gas phase, atoms numbered as in the SMILES, hydrogens last, from a machine-learned potential, ±0.1 kcal/mol):

CNc1ccc(OC)cn1

{"conformer": "1", "shape": "C1-N2-C3-C4 -167°; C5-C6-O7-C8 179°", "energy_above_the_lowest_kcal_per_mol": 0.00}
{"conformer": "2", "shape": "C1-N2-C3-C4 22°; C5-C6-O7-C8 -180°", "energy_above_the_lowest_kcal_per_mol": 0.08}
{"conformer": "3", "shape": "C1-N2-C3-C4 21°; C5-C6-O7-C8 3°", "energy_above_the_lowest_kcal_per_mol": 0.34}
{"conformer": "4", "shape": "C1-N2-C3-C4 166°; C5-C6-O7-C8 1°", "energy_above_the_lowest_kcal_per_mol": 0.80}

CNc1ccc(O[C@@H]2CC[C@H](F)[C@@H](Br)C2)cc1S(C)(=O)=O

{"conformer": "1", "shape": "C1-N2-C3-C4 13°; C5-C6-O7-C8 -173°; C6-O7-C8-C9 -165°; C16-C17-S18-C19 106°; O7 on C8 equatorial; F12 on C11 axial; Br14 on C13 axial; hydrogen bond N2-H···O20 2.02 Å", "energy_above_the_lowest_kcal_per_mol": 0.00}
{"conformer": "2", "shape": "C1-N2-C3-C4 12°; C5-C6-O7-C8 -166°; C6-O7-C8-C9 55°; C16-C17-S18-C19 105°; O7 on C8 equatorial; F12 on C11 axial; Br14 on C13 axial; hydrogen bond N2-H···O20 2.03 Å", "energy_above_the_lowest_kcal_per_mol": 4.85}
{"conformer": "3", "shape": "C1-N2-C3-C4 -12°; C5-C6-O7-C8 170°; C6-O7-C8-C9 -68°; C16-C17-S18-C19 -105°; hydrogen bond N2-H···O20 2.02 Å", "energy_above_the_lowest_kcal_per_mol": 5.99}
{"conformer": "4", "shape": "C1-N2-C3-C4 12°; C5-C6-O7-C8 -176°; C6-O7-C8-C9 -165°; C16-C17-S18-C19 106°; hydrogen bond N2-H···O21 2.02 Å", "energy_above_the_lowest_kcal_per_mol": 6.22}
{"conformer": "5", "shape": "C1-N2-C3-C4 12°; C5-C6-O7-C8 0°; C6-O7-C8-C9 -161°; C16-C17-S18-C19 107°; hydrogen bond N2-H···O21 2.03 Å", "energy_above_the_lowest_kcal_per_mol": 6.80}

CNc1ccc(O[C@@H]2CC[C@H](F)[C@H](Br)C2)cc1S(C)(=O)=O

{"conformer": "1", "shape": "C1-N2-C3-C4 -12°; C5-C6-O7-C8 0°; C6-O7-C8-C9 -80°; C16-C17-S18-C19 -107°; O7 on C8 equatorial; F12 on C11 axial; Br14 on C13 equatorial; hydrogen bond N2-H···O21 2.02 Å", "energy_above_the_lowest_kcal_per_mol": 0.00}
{"conformer": "2", "shape": "C1-N2-C3-C4 11°; C5-C6-O7-C8 76°; C6-O7-C8-C9 -170°; C16-C17-S18-C19 105°; O7 on C8 equatorial; F12 on C11 axial; Br14 on C13 equatorial; hydrogen bond N2-H···O20 2.01 Å", "energy_above_the_lowest_kcal_per_mol": 0.23}
{"conformer": "3", "shape": "C1-N2-C3-C4 12°; C5-C6-O7-C8 178°; C6-O7-C8-C9 -76°; C16-C17-S18-C19 106°; O7 on C8 axial; F12 on C11 equatorial; Br14 on C13 axial; hydrogen bond N2-H···O21 2.03 Å", "energy_above_the_lowest_kcal_per_mol": 1.25}
{"conformer": "4", "shape": "C1-N2-C3-C4 13°; C5-C6-O7-C8 20°; C6-O7-C8-C9 -173°; C16-C17-S18-C19 103°; O7 on C8 axial; F12 on C11 equatorial; Br14 on C13 axial; hydrogen bond N2-H···O21 2.01 Å", "energy_above_the_lowest_kcal_per_mol": 1.35}
{"conformer": "5", "shape": "C1-N2-C3-C4 13°; C5-C6-O7-C8 -91°; C6-O7-C8-C9 64°; C16-C17-S18-C19 105°; O7 on C8 equatorial; F12 on C11 axial; Br14 on C13 equatorial; hydrogen bond N2-H···O21 2.00 Å", "energy_above_the_lowest_kcal_per_mol": 1.72}

CNc1ccc(P(C)C)c(C(=O)O)c1

{"conformer": "1", "shape": "C1-N2-C3-C4 -167°; C5-C6-P7-C8 99°; C6-C10-C11-O12 17°; C10-C11-O13-H27 -179°", "energy_above_the_lowest_kcal_per_mol": 0.00}
{"conformer": "2", "shape": "C1-N2-C3-C4 18°; C5-C6-P7-C8 99°; C6-C10-C11-O12 18°; C10-C11-O13-H27 -179°", "energy_above_the_lowest_kcal_per_mol": 0.02}
{"conformer": "3", "shape": "C1-N2-C3-C4 -165°; C5-C6-P7-C8 10°; C6-C10-C11-O12 150°; C10-C11-O13-H27 177°", "energy_above_the_lowest_kcal_per_mol": 1.39}
{"conformer": "4", "shape": "C1-N2-C3-C4 -168°; C5-C6-P7-C8 53°; C6-C10-C11-O12 179°; C10-C11-O13-H27 0°", "energy_above_the_lowest_kcal_per_mol": 1.48}
{"conformer": "5", "shape": "C1-N2-C3-C4 16°; C5-C6-P7-C8 2°; C6-C10-C11-O12 -155°; C10-C11-O13-H27 -3°", "energy_above_the_lowest_kcal_per_mol": 2.17}